# Computed conformers (isolated molecules, atoms numbered as in the SMILES, hydrogens last, machine-learned potential, ±0.1 kcal/mol)

## C[Si](C)(C)c1c[nH]c2cccc(C(=O)O)c12

conformer  shape                                                         relative energy (kcal/mol)
1          C1-Si2-C5-C6 0°; C11-C12-C13-O14 179°; C12-C13-O15-H31 -180°  0.00
2          C1-Si2-C5-C6 104°; C11-C12-C13-O14 28°; C12-C13-O15-H31 180°  2.41
3          C1-Si2-C5-C6 12°; C11-C12-C13-O14 -41°; C12-C13-O15-H31 -3°   5.07

## C[Si](C)(C)c1cc(B(O)O)c(CCO)c(C(F)(F)F)c1F

conformer  shape                                                                                              relative energy (kcal/mol)
1          C1-Si2-C5-C6 118°; C6-C7-B8-O9 -133°; C7-B8-O9-H32 -178°; C7-B8-O10-H33 -177°; C7-C11-C12-C13 76°  0.00
2          C1-Si2-C5-C6 -52°; C6-C7-B8-O9 -133°; C7-B8-O9-H32 -179°; C7-B8-O10-H33 -177°; C7-C11-C12-C13 76°  1.73
3          C1-Si2-C5-C6 1°; C6-C7-B8-O9 -15°; C7-B8-O9-H32 177°; C7-B8-O10-H33 -179°; C7-C11-C12-C13 -77°     2.24
4          C1-Si2-C5-C6 -2°; C6-C7-B8-O9 -156°; C7-B8-O9-H32 176°; C7-B8-O10-H33 -176°; C7-C11-C12-C13 66°    3.86

## C[Si](C)(C)c1cc(B(O)O)c2nccc(C(F)F)c2c1

conformer  shape                                                                                                                            relative energy (kcal/mol)
1          C1-Si2-C5-C6 -62°; C6-C7-B8-O9 0°; C7-B8-O9-H31 180°; C7-B8-O10-H32 0°; C14-C15-C16-F17 114°; hydrogen bond O10-H···N12 1.87 Å   0.00
2          C1-Si2-C5-C6 125°; C6-C7-B8-O9 0°; C7-B8-O9-H31 180°; C7-B8-O10-H32 0°; C14-C15-C16-F17 -114°; hydrogen bond O10-H···N12 1.87 Å  0.54
3          C1-Si2-C5-C6 8°; C6-C7-B8-O9 0°; C7-B8-O9-H31 -180°; C7-B8-O10-H32 0°; C14-C15-C16-F17 121°; hydrogen bond O10-H···N12 1.87 Å    0.69
4          C1-Si2-C5-C6 62°; C6-C7-B8-O9 178°; C7-B8-O9-H31 0°; C7-B8-O10-H32 -1°; C14-C15-C16-F17 114°; hydrogen bond O9-H···N12 1.85 Å    4.44
5          C1-Si2-C5-C6 -125°; C6-C7-B8-O9 -122°; C7-B8-O9-H31 179°; C7-B8-O10-H32 -175°; C14-C15-C16-F17 120°                              12.94

## C[Si](C)(C)c1cc(Br)c(C[C@@H]2CN[C@@H](B(O)O)S2)s1

conformer  shape                                                                                                      relative energy (kcal/mol)
1          C1-Si2-C5-C6 119°; C7-C9-C10-C11 -76°; C9-C10-C11-C12 -63°; N13-C14-B15-O16 -165°; C14-B15-O16-H37 1°      0.00
2          C1-Si2-C5-C6 -40°; C7-C9-C10-C11 80°; C9-C10-C11-C12 -177°; N13-C14-B15-O16 -165°; C14-B15-O16-H37 1°      0.34
3          C1-Si2-C5-C6 68°; C7-C9-C10-C11 107°; C9-C10-C11-C12 -61°; N13-C14-B15-O16 88°; C14-B15-O16-H37 9°         0.82
4          C1-Si2-C5-C6 -131°; C7-C9-C10-C11 -79°; C9-C10-C11-C12 -65°; N13-C14-B15-O16 -162°; C14-B15-O16-H37 -175°  2.56

## C[Si](C)(C)c1cc(C#Cn2cnnn2)ccn1

conformer  shape             relative energy (kcal/mol)
1          C1-Si2-C5-C6 2°   0.00
2          C1-Si2-C5-C6 53°  0.61

## C[Si](C)(C)c1cc(C#N)cc2c1S[C@@H](N)CCCC2

conformer  shape                                    relative energy (kcal/mol)
1          C1-Si2-C5-C6 115°; S13-C14-N15-H32 67°   0.00
2          C1-Si2-C5-C6 116°; S13-C14-N15-H32 -66°  1.80
3          C1-Si2-C5-C6 -3°; S13-C14-N15-H32 -174°  2.84
4          C1-Si2-C5-C6 120°; S13-C14-N15-H32 66°   4.10
5          C1-Si2-C5-C6 117°; S13-C14-N15-H32 -59°  4.47